Computed positions (Å) and forces (eV/Å, ±0.009), one bond to hydrogen stretched or pressed. Atoms in the order of the SMILES, hydrogens last

molecule                             bond    relaxed length (Å)  length (Å)  force on H, away from its neighbour (eV/Å)  energy above the relaxed shape (eV)
C#CCCOC(=O)OCc1ccc([N+](=O)[O-])cc1  C4–H23  1.087               0.957       6.447                                       0.368

**C#CCCOC(=O)OCc1ccc([N+](=O)[O-])cc1**

atom x y z Fx Fy Fz
C1 -0.363 5.287 2.386 -0.005 0.036 0.008
C2 -0.160 4.119 2.172 0.007 -0.009 -0.005
C3 0.146 2.715 1.914 -0.022 -0.038 0.094
C4 1.652 2.510 1.833 -2.427 -3.141 4.716
O5 1.965 1.117 1.682 0.012 -0.142 0.048
C6 1.849 0.647 0.444 0.004 0.034 0.058
O7 1.521 1.279 -0.528 0.000 0.030 -0.012
O8 2.167 -0.648 0.465 0.002 -0.003 0.000
C9 2.016 -1.319 -0.801 -0.010 0.013 -0.030
C10 0.586 -1.712 -1.036 0.005 -0.016 0.015
C11 -0.236 -0.950 -1.865 -0.011 0.007 -0.005
C12 -1.563 -1.308 -2.063 0.016 0.017 -0.013
C13 -2.046 -2.433 -1.417 -0.030 -0.009 0.003
N14 -3.451 -2.819 -1.621 0.027 0.016 0.005
O15 -3.851 -3.818 -1.043 -0.009 -0.003 -0.003
O16 -4.129 -2.115 -2.353 -0.010 -0.005 -0.004
C17 -1.258 -3.211 -0.584 0.031 -0.019 0.019
C18 0.067 -2.840 -0.399 -0.024 0.001 -0.015
H19 -0.559 6.313 2.574 0.000 -0.015 -0.004
H20 -0.312 2.402 0.977 0.002 -0.005 -0.024
H21 -0.258 2.093 2.712 -0.021 -0.001 0.011
H22 2.133 2.805 2.760 -0.041 -0.044 0.065
H23 2.023 3.004 1.102 2.492 3.305 -4.943
H24 2.649 -2.197 -0.711 0.006 -0.007 0.000
H25 2.383 -0.675 -1.596 -0.004 -0.008 0.012
H26 0.164 -0.067 -2.342 0.002 -0.003 0.000
H27 -2.218 -0.734 -2.700 0.003 -0.005 0.003
H28 -1.679 -4.081 -0.105 0.000 0.011 -0.005
H29 0.703 -3.432 0.244 0.003 0.001 0.004